## Computed heats of reaction (isolated molecules, 298.15 K, ±0.6 kcal/mol)

| reaction | type | ΔH (kcal/mol) | ΔG (kcal/mol) |
| --- | --- | --- | --- |
| CCS(C)(=O)=O + NCCF = CS(=O)(=O)CC(N)CF + C | reverse of the exchange of groups with methane | -4.6 | -2.0 |
| CS(=O)(=O)CC(N)C(Cl)S(C)(=O)=O + Cl = CS(=O)(=O)CC(N)CS(C)(=O)=O + ClCl | reverse of the chlorination of a saturated carbon | 25.2 | 24.4 |
| CS(=O)(=O)CC(N)Cc1ccc(Cl)cc1 + Cl = CS(=O)(=O)CC(N)Cc1ccccc1 + ClCl | reverse of the chlorination of the aromatic ring | 29.2 | 28.4 |
| CSC(Cl)C(N)CC(=O)O + Cl = CSCC(N)CC(=O)O + ClCl | reverse of the chlorination of a saturated carbon | 28.7 | 28.3 |
| CSCC(N)CC(C)CCl + Cl = CSCC(N)CC(C)C + ClCl | reverse of the chlorination of a saturated carbon | 28.8 | 27.8 |
| CC(F)(F)F + CSCC(C)N = CSCC(N)CC(F)(F)F + C | reverse of the exchange of groups with methane | -0.2 | 1.6 |
| CSCC(N)CC(N)Cl + Cl = CSCC(N)CCN + ClCl | reverse of the chlorination of a saturated carbon | 35.5 | 35.0 |
| CSC(Cl)C(N)CCO + Cl = CSCC(N)CCO + ClCl | reverse of the chlorination of a saturated carbon | 30.1 | 29.7 |